**Calculated bond dissociation enthalpy by substituent (isolated molecules, 298.15 K, ±2 kJ/mol)**

substituent	molecule	product	bond dissociation enthalpy (kJ/mol)
methoxy	COCNC(=O)C(N)C#N	COCNC(=O)[C](N)C#N + [H]	307
mercapto	N#CC(N)C(=O)NCS	N#C[C](N)C(=O)NCS + [H]	307
chloro	N#CC(N)C(=O)NCCl	N#C[C](N)C(=O)NCCl + [H]	340
hydroxy	N#CC(N)C(=O)NCO	N#C[C](N)C(=O)NCO + [H]	341
methylthio	CSCNC(=O)C(N)C#N	CSCNC(=O)[C](N)C#N + [H]	341

substituent	molecule	product	bond dissociation enthalpy (kJ/mol)
4-cyanophenyl	N#CNC(C(=O)O)c1ccc(C#N)cc1	N#CN[C](C(=O)O)c1ccc(C#N)cc1 + [H]	330
4-fluorophenyl	N#CNC(C(=O)O)c1ccc(F)cc1	N#CN[C](C(=O)O)c1ccc(F)cc1 + [H]	330
2-furyl	N#CNC(C(=O)O)c1ccco1	N#CN[C](C(=O)O)c1ccco1 + [H]	331
aminomethyl	N#CNC(CN)C(=O)O	N#CN[C](CN)C(=O)O + [H]	358
trifluoromethoxy	N#CNC(OC(F)(F)F)C(=O)O	N#CN[C](OC(F)(F)F)C(=O)O + [H]	378

substituent	molecule	product	bond dissociation enthalpy (kJ/mol)
tert-butyl	CC(C)(C)c1cccc(C(F)(F)F)c1	CC(C)(C)c1[c]ccc(C(F)(F)F)c1 + [H]	467
mercapto	FC(F)(F)c1cccc(S)c1	FC(F)(F)c1cc[c]c(S)c1 + [H]	474
formyl	O=Cc1cccc(C(F)(F)F)c1	O=Cc1[c]ccc(C(F)(F)F)c1 + [H]	477
bromo	FC(F)(F)c1cccc(Br)c1	FC(F)(F)c1cc[c]c(Br)c1 + [H]	479
chloro	FC(F)(F)c1cccc(Cl)c1	FC(F)(F)c1cc[c]c(Cl)c1 + [H]	481